## Computed bonds broken and formed (isolated molecules, 298.15 K, bond dissociation enthalpies in kcal/mol, ±0.5 kcal/mol)

COC(=O)COC(C)=S + O -> COO + CC(=S)OCC=O: ΔH 85.4 kcal/mol
  broken: O-C in COC(=O)COC(C)=S 100.5, O-H in O 118.6
  formed: O-O in COO 44.1, C-H in CC(=S)OCC=O 89.6

COC(=S)CB(O)O + ClCl -> Cl + OB(O)CC(=S)OCCl: ΔH -26.9 kcal/mol
  broken: H-C in COC(=S)CB(O)O 99.8, Cl-Cl in ClCl 57.8
  formed: H-Cl in Cl 103.0, C-Cl in OB(O)CC(=S)OCCl 81.5